Electron affinities of radicals, computed (isolated molecules, 298.15 K, from a machine-learned potential, ±2 kJ/mol):

| radical | anion | electron affinity (kJ/mol) |
| --- | --- | --- |
| Cc1ccc2c(c1)[N]C=C2 | Cc1ccc2cc[n-]c2c1 | 229 |
| ClC1=C[N]c2cc(Cc3ccccc3)ccc21 | Clc1c[n-]c2cc(Cc3ccccc3)ccc12 | 259 |
| ClC1=C[N]c2cc(-c3ccccc3)ccc21 | Clc1c[n-]c2cc(-c3ccccc3)ccc12 | 264 |
| ClC1=C[N]c2cc(Br)ccc21 | Clc1c[n-]c2cc(Br)ccc12 | 280 |